## Interaction energies of O=C1C[C@@H](Br)N1 and CCl (chloromethane), H···Cl, computed (isolated molecules, molecules kept rigid in the shapes that they have in contact, zero with the same shapes far apart, ±0.1 kcal/mol)

| distance (Å) | interaction energy (kcal/mol) |
| --- | --- |
| 2.05 | -2.4 |
| 2.25 | -5.3 |
| 2.45 | -5.9 |
| 2.65 | -5.6 |
| 2.85 | -4.9 |
| 3.15 | -3.8 |
| 3.45 | -2.9 |
| 3.95 | -1.8 |
| 4.45 | -1.2 |
| 5.45 | -0.6 |
| 6.45 | -0.3 |
| 8.45 | -0.1 |